**Computed bond strengths of NC(CF)C(=O)O (isolated molecules, 298.15 K, ±1.8 kJ/mol)**

bond	radicals formed	bond dissociation enthalpy (kJ/mol)
C-N	[NH2] (amino radical) + O=C(O)[CH]CF	344
C-C	N[CH]C(=O)O + [CH2]F	301
C-F	[CH2]C(N)C(=O)O + [F] (fluorine atom)	473
C-C	N[CH]CF + O=[C]O	349
C-O	NC([C]=O)CF + [OH] (hydroxyl radical)	455
N-H	[NH]C(CF)C(=O)O + [H] (hydrogen atom)	426
C-H	N[C](CF)C(=O)O + [H] (hydrogen atom)	331
C-H	NC([CH]F)C(=O)O + [H] (hydrogen atom)	420
O-H	NC(CF)C([O])=O + [H] (hydrogen atom)	458